Conformers of C#C/C=C/CC=C (computed, isolated molecules, atoms numbered as in the SMILES, hydrogens last, from a machine-learned potential, ±0.004 eV)

conformer: shape | ΔE (eV)
- 1: C3-C4-C5-C6 118°; C4-C5-C6-C7 115° | 0.000
- 2: C3-C4-C5-C6 -10°; C4-C5-C6-C7 116° | 0.003
- 3: C3-C4-C5-C6 -117°; C4-C5-C6-C7 10° | 0.004
- 4: C3-C4-C5-C6 -119°; C4-C5-C6-C7 120° | 0.019